## Reaction enthalpies from bond strengths, calculated (gas phase, 298.15 K, bond dissociation enthalpies in kcal/mol, machine-learned potential, ±0.6 kcal/mol)

CC(=O)Oc1ccc(CC(=O)O)cc1 + hydrogen bromide (Br) -> CC(=O)OBr + carboxymethylbenzene (O=C(O)Cc1ccccc1)
Broken: O-C in CC(=O)Oc1ccc(CC(=O)O)cc1 100.1, Br-H in hydrogen bromide (Br) 87.2
Formed: O-Br in CC(=O)OBr 42.5, C-H in carboxymethylbenzene (O=C(O)Cc1ccccc1) 113.0
ΔH = 187.3 - 155.5 = 31.8 kcal/mol